Bonds broken and formed, calculated (isolated molecules, 298.15 K, bond dissociation enthalpies in kcal/mol, machine-learned potential, ±0.6 kcal/mol)

COC(=O)c1ccc2nc([N+](=O)[O-])[nH]c2c1 + chlorine (ClCl) -> O=C(OCCl)c1ccc2nc([N+](=O)[O-])[nH]c2c1 + hydrogen chloride (Cl); broken C-H in COC(=O)c1ccc2nc([N+](=O)[O-])[nH]c2c1 99.5, Cl-Cl in chlorine (ClCl) 57.8; formed C-Cl in O=C(OCCl)c1ccc2nc([N+](=O)[O-])[nH]c2c1 82.0, H-Cl in hydrogen chloride (Cl) 103.0; ΔH 157.3 - 185.0 = -27.7 kcal/mol

COC(=O)c1ccc(C(=O)OC)o1 + hydrogen chloride (Cl) -> chloromethane (CCl) + COC(=O)c1ccc(C(=O)O)o1; broken C-O in COC(=O)c1ccc(C(=O)OC)o1 89.3, Cl-H in hydrogen chloride (Cl) 103.0; formed C-Cl in chloromethane (CCl) 83.6, O-H in COC(=O)c1ccc(C(=O)O)o1 110.9; ΔH 192.3 - 194.5 = -2.2 kcal/mol

CC(C)(C)CC(=O)NCc1ccccc1 + water (O) -> benzyl alcohol (OCc1ccccc1) + CC(C)(C)CC(N)=O; broken C-N in CC(C)(C)CC(=O)NCc1ccccc1 84.4, O-H in water (O) 118.6; formed C-O in benzyl alcohol (OCc1ccccc1) 81.3, N-H in CC(C)(C)CC(N)=O 111.7; ΔH 203.0 - 193.0 = 10.0 kcal/mol